Computed conformers of CC(C)(CCO)Oc1noc(NN)n1 (gas phase, atoms numbered as in the SMILES, hydrogens last, ±0.4 kJ/mol)

conformer: shape | ΔE (kJ/mol)
1: C1-C2-C4-C5 -65°; C2-C4-C5-O6 -79°; C4-C5-O6-H25 56°; C1-C2-O7-C8 -45°; C2-O7-C8-N9 141° | 0.00
2: C1-C2-C4-C5 -58°; C2-C4-C5-O6 -175°; C4-C5-O6-H25 -65°; C1-C2-O7-C8 -60°; C2-O7-C8-N9 -2° | 0.28
3: C1-C2-C4-C5 173°; C2-C4-C5-O6 -78°; C4-C5-O6-H25 51°; C1-C2-O7-C8 63°; C2-O7-C8-N9 180° | 1.58
4: C1-C2-C4-C5 -170°; C2-C4-C5-O6 80°; C4-C5-O6-H25 -56°; C1-C2-O7-C8 -75°; C2-O7-C8-N9 -150° | 2.54
5: C1-C2-C4-C5 -57°; C2-C4-C5-O6 -74°; C4-C5-O6-H25 68°; C1-C2-O7-C8 176°; C2-O7-C8-N9 -162° | 4.07